Calculated proton affinities of NC1CCCC2CCC12 (gas phase, 298.15 K, machine-learned potential, ±2 kJ/mol)

ion formed,atom,proton affinity (kJ/mol)
[NH3+]C1CCCC2CCC12,N,940.6